**Bonds broken and formed (calculated, isolated molecules, 298.15 K, bond dissociation enthalpies in kcal/mol, from a machine-learned potential, ±0.5 kcal/mol)**

O=CC([SiH3])C=CC1CO1 + Cl (hydrogen chloride) → O=CC([SiH3])C=CCl + C1CO1 (ethylene oxide)
Broken: C-C in O=CC([SiH3])C=CC1CO1 108.2, Cl-H in Cl (hydrogen chloride) 103.0
Formed: C-Cl in O=CC([SiH3])C=CCl 96.5, C-H in C1CO1 (ethylene oxide) 103.9
ΔH = 211.2 - 200.4 = 10.8 kcal/mol

O=C(O)c1ccc(F)cc1 + BrBr (bromine) → O=C(O)Br + Fc1ccc(Br)cc1
Broken: C-C in O=C(O)c1ccc(F)cc1 107.9, Br-Br in BrBr (bromine) 46.0
Formed: C-Br in O=C(O)Br 68.8, C-Br in Fc1ccc(Br)cc1 82.2
ΔH = 153.9 - 151.0 = 2.9 kcal/mol

NC(=O)C1CC(Cl)OC1=O + [H][H] (hydrogen) → NC=O (formamide) + O=C1CCC(Cl)O1
Broken: C-C in NC(=O)C1CC(Cl)OC1=O 84.2, H-H in [H][H] (hydrogen) 104.1
Formed: C-H in NC=O (formamide) 93.8, C-H in O=C1CCC(Cl)O1 96.0
ΔH = 188.3 - 189.8 = -1.5 kcal/mol

OB(O)CCc1ccc(Cl)cc1 + OO (hydrogen peroxide) → OCB(O)O + OCc1ccc(Cl)cc1
Broken: C-C in OB(O)CCc1ccc(Cl)cc1 72.6, O-O in OO (hydrogen peroxide) 50.1
Formed: C-O in OCB(O)O 89.4, C-O in OCc1ccc(Cl)cc1 80.4
ΔH = 122.7 - 169.8 = -47.1 kcal/mol